Geometry (calculated, gas phase, Å, at the energy minimum)

36
C18H15N3
C -2.0596 -0.3961 -1.5444
H 0.4809 -2.5734 -0.8673
C -3.1961 0.2154 -0.9661
H 4.3347 -1.1329 -0.2408
C 2.0329 1.2230 0.4414
C 3.4142 -0.6750 0.0978
H -0.5896 -0.4989 -4.4545
N -1.8067 -0.1358 -2.8615
C -0.7707 -0.7244 -3.4102
H -4.3963 0.4119 0.7826
C -1.2353 -1.2464 -0.7599
C 0.0828 -1.6212 -2.7301
H -2.9555 -1.0659 2.1668
C 3.2141 0.6966 -0.0477
C -3.5156 -0.0357 0.3439
N -0.7762 -2.2317 1.4743
H 0.9004 -2.0913 -3.2569
H 2.3484 3.3630 0.6713
C 1.3618 -0.9830 1.0868
N 2.5315 -1.4954 0.6619
C -2.7049 -0.8722 1.1333
C -0.1502 -1.8837 -1.4082
C -1.5549 -1.4293 0.6199
H 0.9938 -2.7599 2.2683
C -0.1019 1.1832 1.4876
H -3.7995 0.8547 -1.5936
H 3.9745 1.3166 -0.5018
C 1.5515 2.6478 0.4759
H -0.5209 0.8250 2.4265
H -0.8989 1.1448 0.7408
C 0.4703 -2.0309 1.6545
H 0.9564 2.7420 2.5470
H -0.2801 3.3752 1.4594
H 1.1045 2.9021 -0.4888
C 0.4789 2.6046 1.5758
C 1.0810 0.3772 1.0159

Structure: C(=N/c1cccc2ncccc12)/c1nccc2c1CCC2

36
C18H15N3
C -0.9614 -1.7607 0.2944
C 3.7714 1.3659 1.8872
C 1.9644 1.4134 -0.1439
C -0.5055 -3.0545 0.4111
H 0.8123 0.6836 -1.8336
H -2.2266 0.6319 -0.0087
H 1.0779 -1.3285 1.7572
H 4.6851 3.0983 0.9941
N 2.8221 0.4334 1.8719
C -3.2670 -2.5955 0.3137
C -2.8982 -0.2103 0.0729
H -3.4806 -4.7218 0.5040
H 2.5452 1.9496 -2.8967
C 1.9195 0.4602 0.8741
C 2.9670 2.3806 -0.1049
H -6.1541 -1.0968 0.1102
H -1.0307 -5.1382 0.5703
H -4.7119 0.9150 -0.0867
C 3.8897 2.3692 0.9274
C 1.9238 2.5529 -2.2341
H 1.3133 3.2052 -2.8544
H 0.5590 -3.2453 0.4162
C -2.7667 -3.9134 0.4462
C -5.0764 -1.2041 0.1390
C -1.4148 -4.1315 0.4853
H 0.1450 2.0877 -1.0392
C 1.0823 1.6168 -1.3470
C 0.9111 -0.6024 0.9579
H 3.7879 3.6094 -1.6993
C -4.2579 -0.0582 0.0298
N -4.6203 -2.4283 0.2736
H 2.3447 4.2479 -0.9231
H 4.4770 1.3083 2.7059
C 2.8301 3.3299 -1.2639
N -0.0941 -0.6603 0.1716
C -2.3628 -1.5092 0.2215

Structure: C(=N\c1cccc2ncccc12)/c1nccc2c1CCC2